## Deprotonation enthalpies (computed, gas phase, 298.15 K, from a machine-learned potential, ±2 kJ/mol)

### C#CCC1C=CNC=C1

| ion formed | atom | deprotonation enthalpy (kJ/mol) |
| --- | --- | --- |
| C#CCC1C=C[N-]C=C1 | N | 1501 |
| [C-]#CCC1C=CNC=C1 | C | 1594 |

### CC(C)(C)C(O)C(=O)OCS(C)(=O)=O

| ion formed | atom | deprotonation enthalpy (kJ/mol) |
| --- | --- | --- |
| CC(C)(C)C([O-])C(=O)OCS(C)(=O)=O | O | 1462 |
| CC(C)(C)[C-](O)C(=O)OCS(C)(=O)=O | C | 1477 |
| [CH2-]S(=O)(=O)COC(=O)C(O)C(C)(C)C | C | 1483 |
| CC(C)(C)C(O)C(=O)O[CH-]S(C)(=O)=O | C | 1488 |

### C=CC=CC(O)C(C)=O

| ion formed | atom | deprotonation enthalpy (kJ/mol) |
| --- | --- | --- |
| C=CC=C[C-](O)C(C)=O | C | 1425 |
| C=CC=CC(O)C([CH2-])=O | C | 1480 |
| C=CC=CC([O-])C(C)=O | O | 1508 |

### COc1cc(F)cc(O)n1

| ion formed | atom | deprotonation enthalpy (kJ/mol) |
| --- | --- | --- |
| COc1cc(F)cc([O-])n1 | O | 1424 |

### C=CC(CC(C=C)S(C)=O)NC(C)=O

| ion formed | atom | deprotonation enthalpy (kJ/mol) |
| --- | --- | --- |
| C=CC(CC(C=C)S(C)=O)[N-]C(C)=O | N | 1450 |
| C=C[C-](CC(C=C)NC(C)=O)S(C)=O | C | 1468 |
| C=CC(CC(C=C)S([CH2-])=O)NC(C)=O | C | 1502 |
| C=CC(CC(C=C)S(C)=O)NC([CH2-])=O | C | 1541 |

### NCOC(=O)C(O)S

| ion formed | atom | deprotonation enthalpy (kJ/mol) |
| --- | --- | --- |
| NCOC(=O)C(O)[S-] | S | 1415 |
| NCOC(=O)[C-](O)S | C | 1507 |